**Bonds broken and formed, computed (isolated molecules, 298.15 K, bond dissociation enthalpies in kJ/mol, ±3 kJ/mol)**

COc1ccc(C(C)(O)OC)cc1 + CCl (chloromethane) -> COc1ccc(C)cc1 + COC(C)(O)Cl
Broken: C-C in COc1ccc(C(C)(O)OC)cc1 424, C-Cl in CCl (chloromethane) 350
Formed: C-C in COc1ccc(C)cc1 434, C-Cl in COC(C)(O)Cl 355
ΔH = 774 - 789 = -15 kJ/mol